# Computed reaction energies (gas phase, 298.15 K, ±2 kJ/mol)

reaction: type, ΔH (kJ/mol), ΔG (kJ/mol), log10 K
C#CCCC=CF + water (O) -> C#CCCC(O)CF: reverse of the loss of water, -48.9, -1.4, 0.2
COCCC(=O)Cl + hydrogen bromide (Br) -> COCCC(=O)Br + hydrogen chloride (Cl): reverse of the exchange of bromine for chlorine, -4.8, -4.4, 0.8
ethylacetylene (C#CCC) + O=CNCF -> C#CCC(=O)NCF + methane (C): reverse of the exchange of groups with methane, -37.4, -29.3, 5.1
CCCCNB(O)O -> OB(O)NCC1CC1 + hydrogen ([H][H]): reverse of the opening of the three-membered ring with hydrogen, 146.8, 113.7, -19.9
CC(O)(Br)C1CO1 -> C=C(Br)C1CO1 + water (O): reverse of the addition of water to the C=C bond, 77.0, 27.6, -4.8
CC(Cl)C(N)=O + methanol (CO) -> NC(=O)C(Cl)CO + methane (C): reverse of the exchange of groups with methane, -30.0, -18.9, 3.3
COC(Cl)CC=S + hydrogen chloride (Cl) -> COCCC=S + chlorine (ClCl): reverse of the chlorination of a saturated carbon, 141.5, 138.4, -24.2
propane (CCC) + methanethiol (CS) -> CCCS + methane (C): reverse of the exchange of groups with methane, -15.5, -9.7, 1.7